**Bonds broken and formed (calculated, isolated molecules, 298.15 K, bond dissociation enthalpies in kJ/mol, from a machine-learned potential, ±3 kJ/mol)**

O=C(Cc1cccs1)CC(O)C(=O)O + chloromethane (CCl) → COC(=O)C(O)CC(=O)Cc1cccs1 + hydrogen chloride (Cl): ΔH 12.3 kJ/mol
  broken: O-H in O=C(Cc1cccs1)CC(O)C(=O)O 465.6, C-Cl in chloromethane (CCl) 349.7
  formed: O-C in COC(=O)C(O)CC(=O)Cc1cccs1 371.9, H-Cl in hydrogen chloride (Cl) 431.1